## Calculated conformers of C=C/C=C(\C(=O)CCl)[C@H]1CO1 (isolated molecules, atoms numbered as in the SMILES, hydrogens last, machine-learned potential, ±0.1 kcal/mol)

conformer: shape | relative energy (kcal/mol)
- 1: C1-C2-C3-C4 180°; C3-C4-C5-O6 -21°; C4-C5-C7-Cl8 -64°; C3-C4-C9-C10 56° | 0.00
- 2: C1-C2-C3-C4 179°; C3-C4-C5-O6 -26°; C4-C5-C7-Cl8 -67°; C3-C4-C9-C10 -73° | 0.21
- 3: C1-C2-C3-C4 180°; C3-C4-C5-O6 19°; C4-C5-C7-Cl8 68°; C3-C4-C9-C10 -81° | 0.38
- 4: C1-C2-C3-C4 -177°; C3-C4-C5-O6 -124°; C4-C5-C7-Cl8 65°; C3-C4-C9-C10 -73° | 1.86
- 5: C1-C2-C3-C4 176°; C3-C4-C5-O6 127°; C4-C5-C7-Cl8 -68°; C3-C4-C9-C10 -69° | 2.36